Geometry and vibrations (computed, gas phase, Å, at the energy minimum):

COC(=O)c1cnnc(S[C@@]2(C#N)O[C@H]3OCN[C@H]3O2)c1, C11H10N4O5S:

31
COC(=O)c1cnnc(S[C@@]2(C#N)O[C@H]3OCN[C@H]3O2)c1 C11H10N4O5S
C 0.952 1.764 -5.194
O 0.937 1.405 -3.804
C 0.451 2.347 -2.995
O 0.054 3.425 -3.356
C 0.456 1.906 -1.570
C -0.002 2.783 -0.587
N -0.040 2.480 0.708
N 0.372 1.277 1.107
C 0.821 0.399 0.209
S 1.335 -1.169 0.853
C -0.320 -2.025 0.751
C -0.532 -2.420 -0.654
N -0.662 -2.664 -1.776
O -0.281 -3.136 1.577
C -0.888 -2.787 2.832
O 0.015 -2.548 3.844
C 0.205 -1.147 4.016
N -0.988 -0.534 3.449
C -1.603 -1.457 2.550
O -1.371 -1.221 1.147
C 0.891 0.664 -1.160
H 1.594 2.627 -5.347
H 1.341 0.895 -5.711
H -0.054 1.998 -5.529
H -0.352 3.769 -0.854
H -1.505 -3.637 3.102
H 1.122 -0.827 3.520
H 0.268 -0.966 5.086
H -0.790 0.351 2.995
H -2.684 -1.475 2.643
H 1.257 -0.078 -1.853

Frequencies (harmonic, cm-1): 20, 30, 39, 43, 71, 78, 105, 109, 142, 148, 152, 202, 217, 222, 271, 286, 327, 341, 358, 418, 420, 434, 458, 478, 508, 529, 558, 563, 598, 684, 694, 756, 776, 781, 788, 824, 874, 889, 925, 926, 951, 972, 979, 991, 1007, 1016, 1023, 1030, 1069, 1090, 1128, 1147, 1162, 1176, 1187, 1198, 1214, 1222, 1232, 1234, 1316, 1324, 1351, 1384, 1387, 1396, 1414, 1432, 1478, 1482, 1498, 1506, 1563, 1575, 1626, 1792, 2291, 3056, 3072, 3114, 3129, 3154, 3157, 3192, 3214, 3227, 3519
Zero-point energy: 138.3 kcal/mol
Entropy at 298.15 K (vibrations below 60 cm^-1 counted as 60): 591.7 J/(mol K)
Rotational constants (GHz): 0.649, 0.175, 0.152

COC(=O)c1cnnc2c(Cl)nc(C(F)(F)F)cc12, C10H5ClF3N3O2:

24
COC(=O)c1cnnc2c(Cl)nc(C(F)(F)F)cc12 C10H5ClF3N3O2
C 0.036 -1.472 4.051
O -0.202 -1.771 2.667
C -0.025 -0.738 1.842
O 0.306 0.362 2.207
C -0.287 -1.119 0.421
C -0.689 -2.397 0.104
N -0.951 -2.831 -1.154
N -0.825 -2.009 -2.154
C -0.433 -0.732 -1.928
C -0.304 0.146 -3.057
Cl -0.655 -0.456 -4.623
N 0.069 1.381 -2.960
C 0.350 1.861 -1.719
C 0.779 3.309 -1.725
F -0.181 4.090 -2.216
F 1.061 3.737 -0.493
F 1.867 3.482 -2.473
C 0.268 1.150 -0.560
C -0.141 -0.208 -0.651
H 1.065 -1.152 4.191
H -0.635 -0.685 4.384
H -0.157 -2.396 4.582
H -0.820 -3.143 0.871
H 0.504 1.591 0.393

Frequencies (harmonic, cm-1): 12, 31, 44, 89, 98, 125, 158, 159, 180, 190, 210, 255, 263, 291, 335, 354, 360, 424, 443, 460, 525, 539, 569, 577, 623, 636, 658, 734, 740, 777, 790, 828, 869, 892, 902, 938, 970, 1004, 1077, 1099, 1134, 1176, 1186, 1212, 1218, 1226, 1248, 1282, 1314, 1338, 1377, 1408, 1458, 1481, 1498, 1507, 1527, 1559, 1611, 1655, 1784, 3072, 3158, 3192, 3236, 3267
Zero-point energy: 93.4 kcal/mol
Entropy at 298.15 K (vibrations below 60 cm^-1 counted as 60): 539.8 J/(mol K)
Rotational constants (GHz): 0.427, 0.258, 0.165

COC(=O)c1cnnc2c1CCC2, C9H10N2O2:

23
COC(=O)c1cnnc2c1CCC2 C9H10N2O2
C -2.104 3.524 0.399
O -2.005 2.098 0.506
C -0.796 1.604 0.216
O 0.146 2.282 -0.116
C -0.747 0.125 0.355
C -1.823 -0.619 0.868
N -1.820 -1.936 1.024
N -0.730 -2.639 0.678
C 0.305 -1.986 0.183
C 0.365 -0.596 -0.011
C 1.695 -0.210 -0.588
C 2.244 -1.553 -1.112
C 1.595 -2.635 -0.233
H -1.898 3.839 -0.620
H -1.395 4.001 1.071
H -3.122 3.764 0.679
H -2.735 -0.124 1.168
H 1.617 0.562 -1.349
H 2.322 0.198 0.208
H 1.922 -1.689 -2.144
H 3.331 -1.591 -1.096
H 2.197 -2.837 0.656
H 1.434 -3.581 -0.743

Frequencies (harmonic, cm-1): 40, 92, 132, 142, 152, 162, 216, 267, 281, 343, 391, 454, 487, 520, 572, 626, 651, 739, 780, 799, 851, 870, 889, 928, 932, 954, 1020, 1037, 1055, 1064, 1156, 1183, 1186, 1206, 1216, 1225, 1245, 1257, 1314, 1327, 1333, 1348, 1407, 1438, 1476, 1481, 1487, 1497, 1508, 1510, 1599, 1647, 1780, 3044, 3047, 3062, 3069, 3121, 3127, 3133, 3153, 3186, 3214
Zero-point energy: 115.0 kcal/mol
Entropy at 298.15 K (vibrations below 60 cm^-1 counted as 60): 437.5 J/(mol K)
Rotational constants (GHz): 1.533, 0.588, 0.432

COC(=O)c1cnnc2cc3c(C)ccc(CN)c3cc12, C16H15N3O2:

36
COC(=O)c1cnnc2cc3c(C)ccc(CN)c3cc12 C16H15N3O2
C 4.500 3.005 -1.426
O 4.163 1.698 -0.944
C 2.885 1.558 -0.572
O 2.072 2.447 -0.653
C 2.609 0.195 -0.039
C 3.642 -0.608 0.362
N 3.488 -1.855 0.910
N 2.303 -2.339 1.072
C 1.203 -1.608 0.690
C -0.039 -2.214 0.892
C -1.219 -1.568 0.537
C -2.500 -2.190 0.741
C -2.590 -3.553 1.359
C -3.619 -1.512 0.355
C -3.544 -0.217 -0.228
C -2.354 0.419 -0.431
C -2.325 1.817 -0.999
N -2.016 2.882 -0.046
C -1.142 -0.258 -0.053
C 0.104 0.337 -0.256
C 1.286 -0.311 0.116
H 5.552 2.955 -1.680
H 3.902 3.248 -2.300
H 4.323 3.747 -0.653
H 4.667 -0.286 0.273
H -0.043 -3.202 1.329
H -2.058 -4.295 0.764
H -3.630 -3.863 1.438
H -2.155 -3.564 2.359
H -4.591 -1.968 0.496
H -4.463 0.279 -0.516
H -1.609 1.884 -1.818
H -3.305 2.027 -1.428
H -2.612 2.797 0.767
H -1.063 2.803 0.285
H 0.175 1.313 -0.705

Frequencies (harmonic, cm-1): 32, 38, 72, 92, 98, 111, 132, 160, 177, 188, 204, 228, 232, 243, 244, 288, 316, 350, 373, 386, 408, 420, 478, 488, 492, 515, 546, 580, 606, 641, 665, 690, 729, 745, 772, 798, 806, 811, 851, 876, 892, 898, 914, 928, 948, 951, 973, 987, 1022, 1056, 1065, 1071, 1094, 1096, 1150, 1166, 1186, 1197, 1208, 1229, 1262, 1274, 1295, 1308, 1320, 1364, 1368, 1387, 1397, 1417, 1426, 1438, 1455, 1479, 1493, 1497, 1500, 1504, 1507, 1508, 1557, 1597, 1622, 1644, 1667, 1670, 1773, 3036, 3052, 3068, 3096, 3098, 3131, 3153, 3167, 3184, 3186, 3212, 3233, 3248, 3502, 3586
Zero-point energy: 179.5 kcal/mol
Entropy at 298.15 K (vibrations below 60 cm^-1 counted as 60): 572.2 J/(mol K)
Rotational constants (GHz): 0.490, 0.226, 0.158

COC(=O)c1cnncc1C(=O)c1cccc(C(C)(C)C)c1, C17H18N2O3:

40
COC(=O)c1cnncc1C(=O)c1cccc(C(C)(C)C)c1 C17H18N2O3
C -3.302 -0.502 0.077
O -2.355 -1.577 0.154
C -1.587 -1.721 -0.927
O -1.731 -1.122 -1.963
C -0.514 -2.731 -0.703
C -0.149 -3.566 -1.762
N 0.785 -4.504 -1.678
N 1.431 -4.677 -0.522
C 1.128 -3.907 0.516
C 0.161 -2.895 0.492
C -0.059 -2.096 1.747
O -0.210 -2.692 2.793
C -0.037 -0.611 1.676
C -0.571 0.109 2.747
C -0.585 1.490 2.690
C -0.058 2.158 1.582
C 0.499 1.461 0.512
C 1.099 2.151 -0.708
C 0.994 3.671 -0.613
C 0.359 1.692 -1.969
C 2.581 1.775 -0.821
C 0.495 0.063 0.580
H -3.891 -0.572 0.983
H -3.925 -0.611 -0.806
H -2.768 0.446 0.037
H -0.640 -3.473 -2.721
H 1.686 -4.101 1.421
H -0.970 -0.430 3.595
H -1.006 2.062 3.505
H -0.086 3.238 1.569
H -0.044 3.999 -0.542
H 1.422 4.118 -1.511
H 1.541 4.060 0.246
H -0.702 1.935 -1.910
H 0.442 0.617 -2.125
H 0.776 2.192 -2.845
H 2.714 0.699 -0.931
H 3.021 2.258 -1.694
H 3.130 2.098 0.064
H 0.925 -0.505 -0.234

Frequencies (harmonic, cm-1): 23, 31, 45, 58, 66, 85, 106, 118, 138, 146, 154, 211, 222, 234, 258, 272, 276, 300, 322, 324, 328, 338, 349, 383, 388, 392, 421, 438, 484, 535, 539, 574, 610, 665, 712, 716, 721, 737, 766, 790, 818, 833, 852, 879, 930, 941, 947, 950, 956, 962, 966, 976, 995, 1008, 1015, 1040, 1047, 1054, 1110, 1140, 1150, 1170, 1184, 1189, 1200, 1227, 1243, 1246, 1254, 1301, 1310, 1325, 1341, 1352, 1367, 1402, 1403, 1433, 1452, 1472, 1481, 1486, 1489, 1494, 1496, 1503, 1511, 1514, 1522, 1527, 1594, 1607, 1628, 1648, 1726, 1786, 3029, 3030, 3034, 3062, 3105, 3107, 3108, 3113, 3115, 3121, 3149, 3181, 3188, 3188, 3198, 3201, 3209, 3215
Zero-point energy: 201.7 kcal/mol
Entropy at 298.15 K (vibrations below 60 cm^-1 counted as 60): 620.5 J/(mol K)
Rotational constants (GHz): 0.411, 0.225, 0.207

COC(=O)c1cnncc1NC(=O)[C@@H]1CS[C@@H](O)NC[C@@H]1CN, C13H19N5O4S:

42
COC(=O)c1cnncc1NC(=O)[C@@H]1CS[C@@H](O)NC[C@@H]1CN C13H19N5O4S
C 4.146 -1.015 -3.392
O 2.904 -0.469 -3.860
C 1.931 -0.432 -2.954
O 2.081 -0.827 -1.813
C 0.673 0.136 -3.488
C 0.605 0.613 -4.801
N -0.475 1.142 -5.355
N -1.588 1.226 -4.618
C -1.608 0.794 -3.367
C -0.489 0.227 -2.718
N -0.503 -0.216 -1.413
C -1.543 -0.169 -0.503
O -2.653 0.237 -0.770
C -1.135 -0.670 0.876
C -2.388 -0.919 1.718
S -2.155 -2.138 3.032
C -1.396 -1.166 4.381
O -0.585 -2.064 5.114
N -0.765 0.007 3.878
C 0.312 -0.157 2.909
C -0.106 0.291 1.506
C -0.593 1.738 1.513
N 0.457 2.618 2.027
H 4.002 -2.040 -3.062
H 4.528 -0.420 -2.568
H 4.815 -0.973 -4.242
H 1.476 0.566 -5.436
H -2.544 0.895 -2.845
H 0.385 -0.590 -1.100
H -0.635 -1.634 0.734
H -2.785 -0.002 2.145
H -3.167 -1.343 1.086
H -2.164 -0.855 5.084
H -0.083 -2.592 4.486
H -0.493 0.606 4.643
H 1.155 0.456 3.219
H 0.657 -1.194 2.868
H 0.801 0.250 0.889
H -1.450 1.819 2.179
H -0.931 2.016 0.509
H 1.209 2.693 1.354
H 0.095 3.553 2.156

Frequencies (harmonic, cm-1): 13, 26, 37, 47, 69, 74, 87, 108, 118, 134, 158, 162, 172, 184, 196, 220, 235, 249, 263, 274, 295, 319, 326, 347, 353, 386, 400, 413, 418, 436, 495, 511, 560, 576, 608, 612, 674, 695, 713, 746, 747, 770, 775, 802, 823, 829, 854, 857, 873, 882, 936, 945, 953, 976, 991, 1005, 1010, 1026, 1027, 1053, 1088, 1105, 1141, 1148, 1157, 1184, 1186, 1196, 1198, 1215, 1225, 1240, 1270, 1270, 1294, 1310, 1316, 1323, 1340, 1344, 1368, 1380, 1384, 1389, 1406, 1436, 1444, 1461, 1478, 1479, 1482, 1496, 1498, 1507, 1509, 1526, 1601, 1639, 1661, 1743, 1768, 2996, 3003, 3024, 3031, 3072, 3083, 3100, 3109, 3121, 3144, 3158, 3191, 3217, 3258, 3495, 3501, 3574, 3588, 3801
Zero-point energy: 212.3 kcal/mol
Entropy at 298.15 K (vibrations below 60 cm^-1 counted as 60): 660.6 J/(mol K)
Rotational constants (GHz): 0.410, 0.121, 0.109